# Conformers, computed (gas phase, atoms numbered as in the SMILES, hydrogens last, machine-learned potential, ±0.1 kcal/mol)

## O=C(S)/C=C/C(O)O

conformer  shape                                                                                      energy above the lowest (kcal/mol)
1          O1-C2-S3-H9 0°; O1-C2-C4-C5 -1°; C4-C5-C6-O7 0°; C5-C6-O7-H13 -179°; C5-C6-O8-H14 -56°     0.00
2          O1-C2-S3-H9 0°; O1-C2-C4-C5 -2°; C4-C5-C6-O7 15°; C5-C6-O7-H13 62°; C5-C6-O8-H14 175°      0.49
3          O1-C2-S3-H9 0°; O1-C2-C4-C5 -178°; C4-C5-C6-O7 -124°; C5-C6-O7-H13 58°; C5-C6-O8-H14 178°  0.49
4          O1-C2-S3-H9 0°; O1-C2-C4-C5 2°; C4-C5-C6-O7 110°; C5-C6-O7-H13 58°; C5-C6-O8-H14 179°      1.25
5          O1-C2-S3-H9 -180°; O1-C2-C4-C5 1°; C4-C5-C6-O7 1°; C5-C6-O7-H13 180°; C5-C6-O8-H14 -55°    1.28

14
O=C(S)/C=C/C(O)O conformer 1, 0.00 kcal/mol
O -2.1791 0.5163 -1.6510
C -1.0568 0.9484 -1.5722
S -0.4629 2.3053 -2.5665
C -0.0121 0.4320 -0.6546
C -0.2911 -0.5766 0.1713
C 0.6755 -1.1503 1.1594
O 1.8851 -0.4516 1.0638
O 0.1481 -1.1075 2.4619
H -1.6268 2.4639 -3.2061
H 0.9672 0.8895 -0.6750
H -1.2811 -1.0151 0.1658
H 0.8226 -2.2143 0.9619
H 2.4941 -0.8473 1.6913
H -0.0828 -0.1927 2.6500

14
O=C(S)/C=C/C(O)O conformer 2, 0.49 kcal/mol
O -0.4699 -0.9064 2.5998
C -1.0726 -0.1952 1.8369
S -2.5649 0.6741 2.2873
C -0.6772 0.0691 0.4322
C 0.4421 -0.4592 -0.0621
C 0.9023 -0.2461 -1.4733
O 0.2506 0.8041 -2.1280
O 2.2897 -0.0398 -1.4039
H -2.5731 0.1948 3.5359
H -1.3224 0.6936 -0.1718
H 1.0610 -1.0910 0.5621
H 0.6705 -1.1305 -2.0723
H 0.4460 1.6097 -1.6387
H 2.6181 0.0228 -2.3041

14
O=C(S)/C=C/C(O)O conformer 3, 0.49 kcal/mol
O -0.5297 -2.8739 -1.3362
C -0.1236 -1.7384 -1.3378
S 0.4814 -0.9533 -2.8318
C -0.0933 -0.9127 -0.1118
C 0.3099 0.3576 -0.0732
C 0.3042 1.2049 1.1635
O -0.4324 2.3845 0.9578
O -0.2045 0.4493 2.2242
H 0.2474 -2.0469 -3.5634
H -0.4337 -1.4199 0.7799
H 0.6516 0.8707 -0.9644
H 1.3169 1.5526 1.3797
H -1.3237 2.1264 0.7030
H -0.1706 0.9991 3.0103

14
O=C(S)/C=C/C(O)O conformer 4, 1.25 kcal/mol
O 2.2418 -0.1528 -1.5588
C 1.0834 -0.0616 -1.8770
S 0.5404 -0.0082 -3.5755
C -0.0483 0.0199 -0.9222
C 0.1772 0.0368 0.3905
C -0.9144 0.0822 1.4108
O -1.0259 -1.1317 2.1079
O -0.6083 1.1442 2.2733
H 1.7811 -0.1000 -4.0664
H -1.0516 0.0658 -1.3267
H 1.1960 0.0016 0.7608
H -1.8865 0.2192 0.9355
H -0.1757 -1.3140 2.5196
H -1.3092 1.1985 2.9282

## O=C(S)/C=C\C(O)O

conformer  shape                                                                                                                                                 energy above the lowest (kcal/mol)
1          O1-C2-S3-H9 -1°; O1-C2-C4-C5 -13°; C4-C5-C6-O7 -170°; C5-C6-O7-H13 -171°; C5-C6-O8-H14 -77°; hydrogen bond O8-H···O1 2.04 Å                           0.00
2          O1-C2-S3-H9 1°; O1-C2-C4-C5 -20°; C4-C5-C6-O7 56°; C5-C6-O7-H13 -57°; C5-C6-O8-H14 179°; hydrogen bond O7-H···O1 1.81 Å                               0.73
3          O1-C2-S3-H9 0°; O1-C2-C4-C5 1°; C4-C5-C6-O7 64°; C5-C6-O7-H13 -67°; C5-C6-O8-H14 66°; hydrogen bond O7-H···O1 2.08 Å; hydrogen bond O8-H···O1 2.07 Å  0.83
4          O1-C2-S3-H9 0°; O1-C2-C4-C5 -2°; C4-C5-C6-O7 -107°; C5-C6-O7-H13 -60°; C5-C6-O8-H14 -173°                                                             1.87

14
O=C(S)/C=C\C(O)O conformer 1, 0.00 kcal/mol
O -1.1943 -1.2464 0.4711
C -0.5946 -1.4171 -0.5695
S -0.9992 -2.7295 -1.6980
C 0.5312 -0.5930 -1.0482
C 0.8678 0.5841 -0.5075
C 0.1656 1.2582 0.6423
O 0.7022 2.5420 0.7207
O 0.4010 0.6114 1.8687
H -1.9821 -3.2091 -0.9277
H 1.0928 -0.9833 -1.8863
H 1.7124 1.1285 -0.9099
H -0.9127 1.2915 0.4526
H 0.3712 2.9357 1.5318
H -0.1612 -0.1730 1.8599

14
O=C(S)/C=C\C(O)O conformer 2, 0.73 kcal/mol
O -0.5913 -1.5887 0.5581
C -0.9375 -1.1245 -0.5059
S -2.3774 -1.7097 -1.3667
C -0.2500 -0.0529 -1.2574
C 0.6177 0.8345 -0.7552
C 1.0784 0.9835 0.6798
O 1.6299 -0.1638 1.2331
O -0.0455 1.4433 1.3967
H -2.6895 -2.6000 -0.4184
H -0.5137 0.0145 -2.3053
H 1.0198 1.5651 -1.4456
H 1.8770 1.7261 0.7111
H 0.9533 -0.8566 1.1615
H 0.2288 1.5291 2.3142

14
O=C(S)/C=C\C(O)O conformer 3, 0.83 kcal/mol
O -1.2739 -0.9997 0.0877
C -0.6433 -0.7052 1.0861
S -1.0759 -1.3110 2.6923
C 0.5362 0.1733 1.1088
C 1.0528 0.7788 0.0294
C 0.5799 0.7213 -1.4181
O -0.6941 1.2760 -1.5705
O 0.6993 -0.5643 -1.9524
H -2.1205 -2.0158 2.2432
H 0.9981 0.3258 2.0753
H 1.9253 1.3985 0.1969
H 1.2400 1.3458 -2.0131
H -1.3087 0.7035 -1.0980
H 0.0848 -1.1270 -1.4676

14
O=C(S)/C=C\C(O)O conformer 4, 1.87 kcal/mol
O 1.5296 0.7603 -1.1318
C 0.5849 1.4698 -0.8915
S 0.4355 3.1245 -1.5524
C -0.5795 1.1280 -0.0401
C -0.7823 -0.0466 0.5647
C 0.0705 -1.2788 0.4970
O -0.5454 -2.2656 -0.2927
O 0.2091 -1.7023 1.8300
H 1.5933 3.0527 -2.2177
H -1.3111 1.9156 0.0858
H -1.6738 -0.1639 1.1726
H 1.0279 -1.0879 0.0263
H -1.3937 -2.4752 0.1100
H 0.8347 -2.4308 1.8397

## O=C([SiH3])/C=C\[C@@H](O)C(=O)O

conformer  shape                                                                                                                                                       energy above the lowest (kcal/mol)
1          O1-C2-C4-C5 29°; C4-C5-C6-O7 148°; C5-C6-O7-H17 114°; C5-C6-C8-O9 -110°; C6-C8-O10-H18 3°; hydrogen bond O7-H···O9 1.99 Å; hydrogen bond O10-H···O1 1.73 Å  0.00
2          O1-C2-C4-C5 -18°; C4-C5-C6-O7 64°; C5-C6-O7-H17 -72°; C5-C6-C8-O9 42°; C6-C8-O10-H18 5°; hydrogen bond O7-H···O1 1.86 Å; hydrogen bond O10-H···O7 1.90 Å    2.60
3          O1-C2-C4-C5 -17°; C4-C5-C6-O7 63°; C5-C6-O7-H17 -72°; C5-C6-C8-O9 42°; C6-C8-O10-H18 5°; hydrogen bond O7-H···O1 1.85 Å; hydrogen bond O10-H···O7 1.90 Å    2.61
4          O1-C2-C4-C5 30°; C4-C5-C6-O7 -67°; C5-C6-O7-H17 56°; C5-C6-C8-O9 31°; C6-C8-O10-H18 7°; hydrogen bond O7-H···O1 1.86 Å; hydrogen bond O10-H···O7 1.99 Å     4.44
5          O1-C2-C4-C5 14°; C4-C5-C6-O7 142°; C5-C6-O7-H17 126°; C5-C6-C8-O9 -123°; C6-C8-O10-H18 178°; hydrogen bond O7-H···O9 2.03 Å                                 4.75

18
O=C([SiH3])/C=C\[C@@H](O)C(=O)O conformer 1, 0.00 kcal/mol
O 0.6751 1.3094 0.7113
C 0.1110 0.4246 1.3606
Si 0.5348 0.3230 3.2311
C -0.8050 -0.5365 0.7316
C -0.7164 -0.9363 -0.5483
C 0.2910 -0.5142 -1.5815
O 0.5335 -1.5795 -2.4555
C -0.2364 0.6830 -2.3869
O -0.5507 0.5431 -3.5402
O -0.3138 1.8365 -1.7480
H -0.3758 -0.6181 3.9070
H 1.9251 -0.1517 3.3195
H 0.4023 1.6781 3.7851
H -1.5367 -1.0047 1.3774
H -1.4011 -1.6943 -0.9092
H 1.2216 -0.2032 -1.0980
H 0.1944 -1.2886 -3.3149
H 0.0474 1.7296 -0.8410

18
O=C([SiH3])/C=C\[C@@H](O)C(=O)O conformer 2, 2.60 kcal/mol
O 0.1818 1.2704 -1.2455
C 0.4944 1.5071 -0.0787
Si 0.7416 3.3383 0.4456
C 0.6363 0.4471 0.9400
C 0.1263 -0.7915 0.8420
C -0.5985 -1.3290 -0.3637
O 0.2119 -1.4120 -1.5184
C -1.1501 -2.7200 -0.0730
O -1.6693 -2.9924 0.9730
O -1.0353 -3.5866 -1.0786
H 0.9199 4.1360 -0.7743
H 1.9186 3.4282 1.3300
H -0.4600 3.7582 1.1894
H 1.1290 0.7341 1.8611
H 0.2119 -1.4618 1.6875
H -1.4712 -0.6939 -0.5586
H 0.3469 -0.4942 -1.7997
H -0.5341 -3.1381 -1.7783

18
O=C([SiH3])/C=C\[C@@H](O)C(=O)O conformer 3, 2.61 kcal/mol
O -0.5683 1.0494 1.2973
C 0.2531 0.1666 1.5492
Si 0.5337 -0.2172 3.4100
C 0.9625 -0.5885 0.4991
C 0.5920 -0.6521 -0.7909
C -0.5621 0.1040 -1.3938
O -0.4026 1.5072 -1.3500
C -0.7595 -0.3036 -2.8496
O -0.6779 -1.4454 -3.2071
O -1.0587 0.6999 -3.6734
H -0.7385 -0.7383 3.9346
H 1.6088 -1.2110 3.5833
H 0.8883 1.0518 4.0633
H 1.8009 -1.1886 0.8287
H 1.1352 -1.3074 -1.4595
H -1.4818 -0.1894 -0.8727
H -0.5189 1.7466 -0.4178
H -1.0061 1.5159 -3.1506

18
O=C([SiH3])/C=C\[C@@H](O)C(=O)O conformer 4, 4.44 kcal/mol
O 0.2985 -1.4757 -0.0332
C -0.5375 -0.8905 -0.7205
Si -0.6565 -1.4043 -2.5669
C -1.3889 0.1785 -0.1623
C -1.0166 0.9938 0.8352
C 0.2949 0.9401 1.5780
O 0.4587 -0.2208 2.3708
C 1.4973 1.1501 0.6428
O 1.4619 1.8321 -0.3424
O 2.6127 0.5528 1.0696
H 0.6508 -1.1190 -3.1744
H -1.7291 -0.6516 -3.2421
H -0.9478 -2.8468 -2.5911
H -2.3360 0.3515 -0.6576
H -1.6998 1.7802 1.1272
H 0.3271 1.7768 2.2765
H 0.3449 -0.9625 1.7526
H 2.3654 0.0153 1.8380